Calculated conformers (gas phase, atoms numbered as in the SMILES, hydrogens last, from a machine-learned potential, ±0.1 kcal/mol)

c1nsc(/N=N/[C@@H]2CC[C@@H]3CSCC[C@@H]3C2)n1

conformer: shape | relative energy (kcal/mol)
- 1: S3-C4-N5-N6 2°; N5-N6-C7-C8 -118° | 0.00
- 2: S3-C4-N5-N6 1°; N5-N6-C7-C8 -123° | 0.92
- 3: S3-C4-N5-N6 3°; N5-N6-C7-C8 -133° | 1.23
- 4: S3-C4-N5-N6 1°; N5-N6-C7-C8 -116° | 1.76
- 5: S3-C4-N5-N6 1°; N5-N6-C7-C8 -121° | 1.84

c1nsc(/N=N/[C@@H]2CC[C@@H]3CSCC[C@H]3C2)n1

- 1: S3-C4-N5-N6 0°; N5-N6-C7-C8 -126° | 0.00
- 2: S3-C4-N5-N6 2°; N5-N6-C7-C8 -124° | 1.04
- 3: S3-C4-N5-N6 1°; N5-N6-C7-C8 -125° | 1.06
- 4: S3-C4-N5-N6 1°; N5-N6-C7-C8 9° | 1.21
- 5: S3-C4-N5-N6 -147°; N5-N6-C7-C8 -120° | 3.43

c1nsc(/N=N/[C@@H]2CCNC[C@H]3CCSCCC[C@@H]32)n1

- 1: S3-C4-N5-N6 3°; N5-N6-C7-C8 -125° | 0.00
- 2: S3-C4-N5-N6 1°; N5-N6-C7-C8 -104° | 0.41
- 3: S3-C4-N5-N6 4°; N5-N6-C7-C8 -127° | 0.90
- 4: S3-C4-N5-N6 1°; N5-N6-C7-C8 -120° | 1.84
- 5: S3-C4-N5-N6 2°; N5-N6-C7-C8 -66° | 2.86

c1nsc2c1[C@@H]1CCC[C@@H]1CCCO2

conformer: shape; relative energy (kcal/mol)
- 1: differs in other angles; 0.00
- 2: differs in other angles; 2.00
- 3: differs in other angles; 3.30
- 4: differs in other angles; 3.53

c1nsc2c1[C@@H]1CCC[C@H]1CCCO2

- 1: differs in other angles; 0.00
- 2: differs in other angles; 1.54
- 3: differs in other angles; 2.15

c1nsc2c1CCCCC2

- 1: differs in other angles; 0.00
- 2: differs in other angles; 1.98